Conformers, computed (gas phase, atoms numbered as in the SMILES, hydrogens last, ±0.004 eV):

CC(=O)CSCC(N)=O

conformer,shape,relative energy (eV)
1,C1-C2-C4-S5 -158°; C2-C4-S5-C6 80°; C4-S5-C6-C7 -56°; S5-C6-C7-N8 -79°; C6-C7-N8-H17 163°,0.000
2,C1-C2-C4-S5 -82°; C2-C4-S5-C6 -65°; C4-S5-C6-C7 111°; S5-C6-C7-N8 -99°; C6-C7-N8-H17 176°; hydrogen bond N8-H···O3 2.10 Å,0.001
3,C1-C2-C4-S5 -160°; C2-C4-S5-C6 54°; C4-S5-C6-C7 56°; S5-C6-C7-N8 95°; C6-C7-N8-H17 -170°,0.008
4,C1-C2-C4-S5 164°; C2-C4-S5-C6 -88°; C4-S5-C6-C7 70°; S5-C6-C7-N8 34°; C6-C7-N8-H17 -25°,0.026
5,C1-C2-C4-S5 -171°; C2-C4-S5-C6 -104°; C4-S5-C6-C7 72°; S5-C6-C7-N8 17°; C6-C7-N8-H17 -177°; hydrogen bond N8-H···O3 2.13 Å,0.026

CC(=O)CSCCC(=O)O

conformer,shape,relative energy (eV)
1,C1-C2-C4-S5 85°; C2-C4-S5-C6 62°; C4-S5-C6-C7 54°; S5-C6-C7-C8 49°; C6-C7-C8-O9 -117°,0.000
2,C1-C2-C4-S5 -81°; C2-C4-S5-C6 -57°; C4-S5-C6-C7 -60°; S5-C6-C7-C8 -171°; C6-C7-C8-O9 5°,0.009
3,C1-C2-C4-S5 -83°; C2-C4-S5-C6 -60°; C4-S5-C6-C7 -60°; S5-C6-C7-C8 -59°; C6-C7-C8-O9 -52°,0.014
4,C1-C2-C4-S5 80°; C2-C4-S5-C6 66°; C4-S5-C6-C7 -94°; S5-C6-C7-C8 -174°; C6-C7-C8-O9 2°,0.051
5,C1-C2-C4-S5 83°; C2-C4-S5-C6 68°; C4-S5-C6-C7 168°; S5-C6-C7-C8 -75°; C6-C7-C8-O9 -26°,0.067

CC(=O)CSCCF

conformer,shape,relative energy (eV)
1,C1-C2-C4-S5 -84°; C2-C4-S5-C6 -72°; C4-S5-C6-C7 -86°; S5-C6-C7-F8 65°,0.000
2,C1-C2-C4-S5 84°; C2-C4-S5-C6 60°; C4-S5-C6-C7 60°; S5-C6-C7-F8 59°,0.006
3,C1-C2-C4-S5 -79°; C2-C4-S5-C6 -65°; C4-S5-C6-C7 98°; S5-C6-C7-F8 174°,0.018
4,C1-C2-C4-S5 81°; C2-C4-S5-C6 62°; C4-S5-C6-C7 -100°; S5-C6-C7-F8 -64°,0.022
5,C1-C2-C4-S5 79°; C2-C4-S5-C6 64°; C4-S5-C6-C7 170°; S5-C6-C7-F8 65°,0.050

CC(=O)CSCO

conformer,shape,relative energy (eV)
1,C1-C2-C4-S5 -88°; C2-C4-S5-C6 -57°; C4-S5-C6-O7 -47°; S5-C6-O7-H15 83°; hydrogen bond O7-H···O3 2.06 Å,0.000
2,C1-C2-C4-S5 84°; C2-C4-S5-C6 75°; C4-S5-C6-O7 68°; S5-C6-O7-H15 57°,0.063
3,C1-C2-C4-S5 158°; C2-C4-S5-C6 88°; C4-S5-C6-O7 -52°; S5-C6-O7-H15 -26°; hydrogen bond O7-H···O3 2.01 Å,0.085
4,C1-C2-C4-S5 -65°; C2-C4-S5-C6 -54°; C4-S5-C6-O7 76°; S5-C6-O7-H15 60°,0.121